Conformers (calculated, gas phase, atoms numbered as in the SMILES, hydrogens last, machine-learned potential, ±0.4 kJ/mol):

OCC/C=C(/O)Cc1ccco1

conformer,shape,energy above the lowest (kJ/mol)
1,H13-O1-C2-C3 -59°; O1-C2-C3-C4 62°; C2-C3-C4-C5 -95°; C4-C5-O6-H19 -163°; C4-C5-C7-C8 121°,0.00
2,H13-O1-C2-C3 59°; O1-C2-C3-C4 -71°; C2-C3-C4-C5 96°; C4-C5-O6-H19 1°; C4-C5-C7-C8 -118°,2.80
3,H13-O1-C2-C3 -57°; O1-C2-C3-C4 62°; C2-C3-C4-C5 -101°; C4-C5-O6-H19 160°; C4-C5-C7-C8 -119°,6.07
4,H13-O1-C2-C3 -20°; O1-C2-C3-C4 -57°; C2-C3-C4-C5 119°; C4-C5-O6-H19 6°; C4-C5-C7-C8 -99°,6.59
5,H13-O1-C2-C3 55°; O1-C2-C3-C4 -61°; C2-C3-C4-C5 102°; C4-C5-O6-H19 -160°; C4-C5-C7-C8 131°,7.06

OCC/C=C(\O)Cc1ccco1

conformer,shape,energy above the lowest (kJ/mol)
1,H13-O1-C2-C3 -79°; O1-C2-C3-C4 58°; C2-C3-C4-C5 -82°; C4-C5-O6-H19 25°; C4-C5-C7-C8 -116°; hydrogen bond O6-H···O1 2.05 Å,0.00
2,H13-O1-C2-C3 85°; O1-C2-C3-C4 -61°; C2-C3-C4-C5 82°; C4-C5-O6-H19 -22°; C4-C5-C7-C8 3°; hydrogen bond O6-H···O1 2.02 Å,0.87
3,H13-O1-C2-C3 -159°; O1-C2-C3-C4 71°; C2-C3-C4-C5 -75°; C4-C5-O6-H19 25°; C4-C5-C7-C8 -111°; hydrogen bond O6-H···O1 1.81 Å,3.80
4,H13-O1-C2-C3 -165°; O1-C2-C3-C4 72°; C2-C3-C4-C5 -74°; C4-C5-O6-H19 23°; C4-C5-C7-C8 114°; hydrogen bond O6-H···O1 1.81 Å,3.86
5,H13-O1-C2-C3 -66°; O1-C2-C3-C4 -75°; C2-C3-C4-C5 41°; C4-C5-O6-H19 -2°; C4-C5-C7-C8 -6°; hydrogen bond O6-H···O1 1.74 Å,4.86

COC[C@H](CCN)S(C)(=O)=O

conformer,shape,energy above the lowest (kJ/mol)
1,C1-O2-C3-C4 177°; O2-C3-C4-C5 59°; C3-C4-C5-C6 174°; C4-C5-C6-N7 -50°; C5-C6-N7-H22 -156°,0.00
2,C1-O2-C3-C4 -177°; O2-C3-C4-C5 -176°; C3-C4-C5-C6 146°; C4-C5-C6-N7 -62°; C5-C6-N7-H22 -75°,3.34
3,C1-O2-C3-C4 177°; O2-C3-C4-C5 59°; C3-C4-C5-C6 168°; C4-C5-C6-N7 84°; C5-C6-N7-H22 157°; hydrogen bond N7-H···O10 2.10 Å,3.44
4,C1-O2-C3-C4 -176°; O2-C3-C4-C5 50°; C3-C4-C5-C6 71°; C4-C5-C6-N7 -68°; C5-C6-N7-H22 -176°,5.82
5,C1-O2-C3-C4 179°; O2-C3-C4-C5 54°; C3-C4-C5-C6 62°; C4-C5-C6-N7 60°; C5-C6-N7-H22 54°,7.01

C#C/C=C/C(=O)C[C@H]1CO1

conformer,shape,energy above the lowest (kJ/mol)
1,C3-C4-C5-O6 171°; C4-C5-C7-C8 85°; C5-C7-C8-C9 -156°,0.00
2,C3-C4-C5-O6 -5°; C4-C5-C7-C8 63°; C5-C7-C8-C9 -149°,0.59
3,C3-C4-C5-O6 0°; C4-C5-C7-C8 -179°; C5-C7-C8-C9 97°,0.82
4,C3-C4-C5-O6 179°; C4-C5-C7-C8 -180°; C5-C7-C8-C9 95°,1.56

COC(=O)C[Si@](C)(c1nnon1)[C@@H](C)C(F)F

conformer,shape,energy above the lowest (kJ/mol)
1,C1-O2-C3-O4 -3°; O2-C3-C5-Si6 -100°; C3-C5-Si6-C7 174°; C5-Si6-C8-N9 -66°; C5-Si6-C13-C14 -168°,0.00
2,C1-O2-C3-O4 -3°; O2-C3-C5-Si6 -126°; C3-C5-Si6-C7 174°; C5-Si6-C8-N9 168°; C5-Si6-C13-C14 -165°,4.33
3,C1-O2-C3-O4 0°; O2-C3-C5-Si6 101°; C3-C5-Si6-C7 -64°; C5-Si6-C8-N9 -165°; C5-Si6-C13-C14 -90°,5.09
4,C1-O2-C3-O4 1°; O2-C3-C5-Si6 -94°; C3-C5-Si6-C7 -67°; C5-Si6-C8-N9 -56°; C5-Si6-C13-C14 55°,8.84
5,C1-O2-C3-O4 -2°; O2-C3-C5-Si6 -158°; C3-C5-Si6-C7 -65°; C5-Si6-C8-N9 -50°; C5-Si6-C13-C14 -169°,9.03

COC(=O)[C@H](O)CC=O

conformer,shape,energy above the lowest (kJ/mol)
1,C1-O2-C3-O4 4°; O2-C3-C5-O6 171°; C3-C5-O6-H14 7°; C3-C5-C7-C8 51°; C5-C7-C8-O9 -17°; hydrogen bond O6-H···O4 2.06 Å,0.00
2,C1-O2-C3-O4 -2°; O2-C3-C5-O6 -11°; C3-C5-O6-H14 -52°; C3-C5-C7-C8 64°; C5-C7-C8-O9 1°; hydrogen bond O6-H···O9 2.27 Å,3.72
3,C1-O2-C3-O4 0°; O2-C3-C5-O6 -178°; C3-C5-O6-H14 1°; C3-C5-C7-C8 179°; C5-C7-C8-O9 124°; hydrogen bond O6-H···O4 2.04 Å,6.15
4,C1-O2-C3-O4 3°; O2-C3-C5-O6 -178°; C3-C5-O6-H14 3°; C3-C5-C7-C8 57°; C5-C7-C8-O9 -116°; hydrogen bond O6-H···O4 2.04 Å,6.20
5,C1-O2-C3-O4 -2°; O2-C3-C5-O6 168°; C3-C5-O6-H14 16°; C3-C5-C7-C8 -85°; C5-C7-C8-O9 -15°; hydrogen bond O6-H···O4 2.07 Å,7.35